Bonds broken and formed, computed (gas phase, 298.15 K, bond dissociation enthalpies in kJ/mol, from a machine-learned potential, ±2 kJ/mol)

CC(C)CNS(=O)(=O)CC1CC1 + hydrogen ([H][H]) → isobutane (CC(C)C) + NS(=O)(=O)CC1CC1: ΔH -59.8 kJ/mol
  broken: C-N in CC(C)CNS(=O)(=O)CC1CC1 373.9, H-H in hydrogen ([H][H]) 435.4
  formed: C-H in isobutane (CC(C)C) 425.8, N-H in NS(=O)(=O)CC1CC1 443.3